Conformers, computed (gas phase, atoms numbered as in the SMILES, hydrogens last, from a machine-learned potential, ±0.1 kcal/mol)

CC(=O)CN(C(=O)O)c1ccc(C(F)(F)F)cc1

conformer: shape | energy above the lowest (kcal/mol)
- 1: C1-C2-C4-N5 -159°; C2-C4-N5-C6 69°; C4-N5-C6-O7 5°; N5-C6-O8-H24 178°; C4-N5-C9-C10 -131° | 0.00
- 2: C1-C2-C4-N5 -168°; C2-C4-N5-C6 73°; C4-N5-C6-O7 -175°; N5-C6-O8-H24 -179°; C4-N5-C9-C10 35° | 0.84
- 3: C1-C2-C4-N5 -168°; C2-C4-N5-C6 72°; C4-N5-C6-O7 -175°; N5-C6-O8-H24 -179°; C4-N5-C9-C10 -142° | 0.88
- 4: C1-C2-C4-N5 -29°; C2-C4-N5-C6 87°; C4-N5-C6-O7 5°; N5-C6-O8-H24 178°; C4-N5-C9-C10 -141° | 1.20
- 5: C1-C2-C4-N5 -23°; C2-C4-N5-C6 89°; C4-N5-C6-O7 -174°; N5-C6-O8-H24 179°; C4-N5-C9-C10 22° | 1.39

C(=N/CC1CC1)/C1CC1

- 1: C1-N2-C3-C4 -179°; N2-C3-C4-C5 36°; N2-C1-C7-C8 144° | 0.00
- 2: C1-N2-C3-C4 -108°; N2-C3-C4-C5 87°; N2-C1-C7-C8 144° | 0.33
- 3: C1-N2-C3-C4 85°; N2-C3-C4-C5 149°; N2-C1-C7-C8 147° | 0.54

Br[C@@H]1C[C@@H](c2ccccc2)CO1

conformer: shape; energy above the lowest (kcal/mol)
- 1: C3-C4-C5-C6 64°; 0.00
- 2: C3-C4-C5-C6 -23°; 1.22